## Isomers of C5H9BO5 (computed, gas phase, 298.15 K, from a machine-learned potential, ±2 kJ/mol)

| isomer | enthalpy above the lowest of these (kJ/mol) |
| --- | --- |
| C=CCOC(=O)OCB(O)O | 37.9 |
| COC(=O)CCC(=O)B(O)O | 0.0 |